Enthalpies of homolysis, computed (gas phase, 298.15 K, ±0.02 eV)

C#Cc1ccnc(C2CC2)c1

{"bond": "C-C", "radicals_formed": "[C]#C + [c]1ccnc(C2CC2)c1", "enthalpy_of_homolysis_ev": 5.932}
{"bond": "C-H", "radicals_formed": "[C]#Cc1ccnc(C2CC2)c1 + hydrogen atom, [H]", "enthalpy_of_homolysis_ev": 5.674}
{"bond": "C-H", "radicals_formed": "C#Cc1[c]cnc(C2CC2)c1 + hydrogen atom, [H]", "enthalpy_of_homolysis_ev": 4.985}
{"bond": "C-H", "radicals_formed": "C#Cc1[c]c(C2CC2)ncc1 + hydrogen atom, [H]", "enthalpy_of_homolysis_ev": 4.879}
{"bond": "C-C", "radicals_formed": "C#Cc1c[c]ncc1 + [CH]1CC1", "enthalpy_of_homolysis_ev": 4.755}
{"bond": "C-H", "radicals_formed": "C#Cc1ccnc(C2[CH]C2)c1 + hydrogen atom, [H]", "enthalpy_of_homolysis_ev": 4.703}
{"bond": "C-H", "radicals_formed": "C#Cc1c[c]nc(C2CC2)c1 + hydrogen atom, [H]", "enthalpy_of_homolysis_ev": 4.658}
{"bond": "C-H", "radicals_formed": "C#Cc1ccnc([C]2CC2)c1 + hydrogen atom, [H]", "enthalpy_of_homolysis_ev": 4.324}

C#Cc1ccnc(CC)c1

{"bond": "C-C", "radicals_formed": "[C]#C + CCc1c[c]ccn1", "enthalpy_of_homolysis_ev": 6.002}
{"bond": "C-H", "radicals_formed": "[C]#Cc1ccnc(CC)c1 + hydrogen atom, [H]", "enthalpy_of_homolysis_ev": 5.749}
{"bond": "C-H", "radicals_formed": "C#Cc1[c]cnc(CC)c1 + hydrogen atom, [H]", "enthalpy_of_homolysis_ev": 4.978}
{"bond": "C-H", "radicals_formed": "C#Cc1[c]c(CC)ncc1 + hydrogen atom, [H]", "enthalpy_of_homolysis_ev": 4.943}
{"bond": "C-H", "radicals_formed": "C#Cc1c[c]nc(CC)c1 + hydrogen atom, [H]", "enthalpy_of_homolysis_ev": 4.649}
{"bond": "C-H", "radicals_formed": "C#Cc1ccnc(C[CH2])c1 + hydrogen atom, [H]", "enthalpy_of_homolysis_ev": 4.421}
{"bond": "C-C", "radicals_formed": "C#Cc1c[c]ncc1 + ethyl radical, [CH2]C", "enthalpy_of_homolysis_ev": 4.311}
{"bond": "C-H", "radicals_formed": "C#Cc1ccnc([CH]C)c1 + hydrogen atom, [H]", "enthalpy_of_homolysis_ev": 3.801}
{"bond": "C-C", "radicals_formed": "C#Cc1ccnc([CH2])c1 + methyl radical, [CH3]", "enthalpy_of_homolysis_ev": 3.433}